**Bonds broken and formed, calculated (gas phase, 298.15 K, bond dissociation enthalpies in kJ/mol, machine-learned potential, ±1.9 kJ/mol)**

CN(C)CCCF + Cl (hydrogen chloride) → CN(CCl)CCCF + [H][H] (hydrogen); broken C-H in CN(C)CCCF 386.3, Cl-H in Cl (hydrogen chloride) 431.1; formed C-Cl in CN(CCl)CCCF 341.7, H-H in [H][H] (hydrogen) 435.4; ΔH 817.4 - 777.1 = 40.3 kJ/mol